**Calculated reaction enthalpies from bond strengths (gas phase, 298.15 K, bond dissociation enthalpies in kJ/mol, ±2 kJ/mol)**

O=C(CO)c1cccc(CO)c1 + methane (C) → CCC(=O)c1cccc(CO)c1 + water (O): ΔH -34.6 kJ/mol
  broken: C-O in O=C(CO)c1cccc(CO)c1 378.0, C-H in methane (C) 438.0
  formed: C-C in CCC(=O)c1cccc(CO)c1 354.2, O-H in water (O) 496.4